Conformers of NS(=O)(=O)[C@]1(NC(=O)Cn2nnc(NO)n2)CCO[C@H](B(O)O)C1, computed (isolated molecules, atoms numbered as in the SMILES, hydrogens last, ±0.004 eV)

| conformer | shape | relative energy (eV) |
| --- | --- | --- |
| 1 | H25-N1-S2-O3 175°; N1-S2-C5-N6 56°; S2-C5-N6-C7 -87°; C5-N6-C7-O8 -12°; N6-C7-C9-N10 -118°; hydrogen bond N1-H···N16 2.12 Å | 0.000 |
| 2 | H25-N1-S2-O3 5°; N1-S2-C5-N6 62°; S2-C5-N6-C7 -170°; C5-N6-C7-O8 -2°; N6-C7-C9-N10 -42°; S2 on C5 axial; N6 on C5 equatorial; B21 on C20 axial; hydrogen bond N6-H···O4 2.25 Å; hydrogen bond N6-H···N11 2.23 Å | 0.015 |
| 3 | H25-N1-S2-O3 178°; N1-S2-C5-N6 55°; S2-C5-N6-C7 -84°; C5-N6-C7-O8 -10°; N6-C7-C9-N10 -119°; hydrogen bond N1-H···N11 2.19 Å; hydrogen bond O15-H···N12 2.18 Å; hydrogen bond O22-H···O19 2.12 Å | 0.057 |
| 4 | H25-N1-S2-O3 172°; N1-S2-C5-N6 56°; S2-C5-N6-C7 79°; C5-N6-C7-O8 23°; N6-C7-C9-N10 2°; S2 on C5 axial; N6 on C5 equatorial; B21 on C20 axial | 0.219 |
| 5 | H25-N1-S2-O3 -130°; N1-S2-C5-N6 -59°; S2-C5-N6-C7 94°; C5-N6-C7-O8 -12°; N6-C7-C9-N10 -44°; hydrogen bond N6-H···N16 2.12 Å; hydrogen bond O15-H···N12 2.08 Å | 0.432 |